**Electron affinities of radicals, computed (gas phase, 298.15 K, machine-learned potential, ±0.02 eV)**

| radical | anion | electron affinity (eV) |
| --- | --- | --- |
| [NH]CC1COC(=O)C1CF | [NH-]CC1COC(=O)C1CF | 1.438 |
| CC(=O)C[N]CCO | CC(=O)C[N-]CCO | 1.687 |
| CC(=O)[CH]NCCO | CC(=O)[CH-]NCCO | 1.744 |
| CN(CS)C(=O)[CH]S | CN(CS)C(=O)[CH-]S | 1.755 |
| CC(=O)CNCC[O] | CC(=O)CNCC[O-] | 2.198 |
| NCC1COC(=O)[C]1CF | NCC1COC(=O)[C-]1CF | 2.266 |
| [CH2]C(=O)CNCCO | [CH2-]C(=O)CNCCO | 2.482 |
| CS(=O)(=O)C([N]c1ccco1)C(=O)O | CS(=O)(=O)C([N-]c1ccco1)C(=O)O | 2.696 |
| CS(=O)(=O)[C](Nc1ccco1)C(=O)O | CS(=O)(=O)[C-](Nc1ccco1)C(=O)O | 2.789 |
| CN(CS)C(=O)C[S] | CN(CS)C(=O)C[S-] | 2.817 |
| CN(C[S])C(=O)CS | CN(C[S-])C(=O)CS | 2.897 |
| [CH2]S(=O)(=O)C(Nc1ccco1)C(=O)O | [CH2-]S(=O)(=O)C(Nc1ccco1)C(=O)O | 3.091 |